## Computed isomers (gas phase, 298.15 K)

### C6H16OSSi (±1.7 kJ/mol)

isomer                     relative enthalpy (kJ/mol)
CSC[C@@H](O)[Si](C)(C)C    0
C[S@@](=O)CC[Si](C)(C)C    37
CSCOC[Si](C)(C)C           41
C[S@@](=O)C[SiH2]C(C)(C)C  131

### C7H9NO4 (±0.9 kJ/mol)

isomer                     relative enthalpy (kJ/mol)
C=C(C(=O)O)C1(O/C=N/O)CC1  0
C=C(C(=O)O)C1(O/C=N\O)CC1  3

### C7H11F2NO3 (±1 kJ/mol)

isomer                             relative enthalpy (kJ/mol)
C[C@@]1(/C=N/O)CCO[C@H](C(F)F)O1   0
C[C@@]1(/C=N\O)CCO[C@@H](C(F)F)O1  5
C[C@@]1(/C=N\O)CCO[C@H](C(F)F)O1   9

### C5H7NS (±1.4 kJ/mol)

isomer               relative enthalpy (kJ/mol)
Cc1ccc(S)[nH]1       0
CCc1cnsc1            8
CSc1cc[nH]c1         25
CSc1ccc[nH]1         28
CSn1cccc1            67
CS/C=C\CC#N          78
C=CCCN=C=S           83
C=C[C@@H](C)SC#N     89
C#CCCC(N)=S          144
CC#CC/N=C\S          210
C#CC/N=C/CS          234
C#CC[N@@]1C[C@@H]1S  307

### C8H11N5O4 (±1.1 kJ/mol)

isomer                                  relative enthalpy (kJ/mol)
N#CNC(=O)N1COC[C@@H]2[C@H]1OCN2/C=N/O   0
N#CNC(=O)N1COC[C@@H]2[C@H]1OCN2/C=N\O   2
N#CNC(=O)N1COC[C@@H]2[C@@H]1OCN2/C=N/O  35
N#CNC(=O)N1COC[C@@H]2[C@@H]1OCN2/C=N\O  38

### C9H10OS (±0.9 kJ/mol)

isomer                        relative enthalpy (kJ/mol)
S/C=C\[C@@H]1C[C@H]1c1ccco1   0
S/C=C\[C@@H]1C[C@@H]1c1ccco1  4
S/C=C/[C@@H]1C[C@H]1c1ccco1   5
S/C=C/[C@@H]1C[C@@H]1c1ccco1  7

### C7H9NO2 (±0.8 kJ/mol)

isomer             relative enthalpy (kJ/mol)
CC#C/C=N\CC(=O)OC  0
CC#C/C=N/CC(=O)OC  4

### C11H9NO3 (±1 kJ/mol)

isomer                                       relative enthalpy (kJ/mol)
O=[N+]([O-])c1ccc(C2=C[C@@H]2[C@H]2CO2)cc1   0
O=[N+]([O-])c1ccc(C2=C[C@@H]2[C@@H]2CO2)cc1  0